## Reaction enthalpies from bond strengths, calculated (isolated molecules, 298.15 K, bond dissociation enthalpies in kJ/mol, from a machine-learned potential, ±1.9 kJ/mol)

COC(=O)NC(N)=O + hydrogen ([H][H]) → methanol (CO) + NC(=O)NC=O
Broken: O-C in COC(=O)NC(N)=O 425.0, H-H in hydrogen ([H][H]) 435.4
Formed: O-H in methanol (CO) 438.1, C-H in NC(=O)NC=O 399.4
ΔH = 860.4 - 837.5 = 22.9 kJ/mol